Conformers (calculated, gas phase, atoms numbered as in the SMILES, hydrogens last, ±0.4 kJ/mol)

O=C(C1CCSCC1)[C@H]1SCCCN[C@]1(O)F:

{"conformer": "1", "shape": "O1-C2-C3-C4 -79°; O1-C2-C9-S10 -110°; N14-C15-O16-H35 63°; C2 on C3 equatorial; hydrogen bond O16-H···O1 2.03 Å", "relative_energy_kj_per_mol": 0.00}
{"conformer": "2", "shape": "O1-C2-C3-C4 -106°; O1-C2-C9-S10 -83°; N14-C15-O16-H35 -37°; C2 on C3 equatorial", "relative_energy_kj_per_mol": 1.79}
{"conformer": "3", "shape": "O1-C2-C3-C4 -9°; O1-C2-C9-S10 -70°; N14-C15-O16-H35 158°; C2 on C3 equatorial; hydrogen bond O16-H···O1 1.87 Å", "relative_energy_kj_per_mol": 7.73}
{"conformer": "4", "shape": "O1-C2-C3-C4 -104°; O1-C2-C9-S10 -85°; N14-C15-O16-H35 161°; C2 on C3 axial; hydrogen bond O16-H···O1 1.86 Å", "relative_energy_kj_per_mol": 9.12}
{"conformer": "5", "shape": "O1-C2-C3-C4 -92°; O1-C2-C9-S10 -91°; N14-C15-O16-H35 -37°", "relative_energy_kj_per_mol": 15.22}

O=C([C@H]1CCc2snnc2OC1)[C@]12NCCCC[C@H]1CCS2:

{"conformer": "1", "shape": "O1-C2-C3-C4 -70°; O1-C2-C13-N14 125°", "relative_energy_kj_per_mol": 0.00}
{"conformer": "2", "shape": "O1-C2-C3-C4 143°; O1-C2-C13-N14 135°", "relative_energy_kj_per_mol": 4.56}
{"conformer": "3", "shape": "O1-C2-C3-C4 -75°; O1-C2-C13-N14 131°", "relative_energy_kj_per_mol": 7.09}
{"conformer": "4", "shape": "O1-C2-C3-C4 -62°; O1-C2-C13-N14 14°; hydrogen bond N14-H···O1 2.07 Å", "relative_energy_kj_per_mol": 8.86}
{"conformer": "5", "shape": "O1-C2-C3-C4 -65°; O1-C2-C13-N14 129°", "relative_energy_kj_per_mol": 12.27}

O=C([C@H]1CCc2snnc2OC1)[C@]12NCCCC[C@@H]1CCS2:

{"conformer": "1", "shape": "O1-C2-C3-C4 -77°; O1-C2-C13-N14 140°", "relative_energy_kj_per_mol": 0.00}
{"conformer": "2", "shape": "O1-C2-C3-C4 -71°; O1-C2-C13-N14 128°", "relative_energy_kj_per_mol": 1.85}
{"conformer": "3", "shape": "O1-C2-C3-C4 -65°; O1-C2-C13-N14 -17°", "relative_energy_kj_per_mol": 7.93}
{"conformer": "4", "shape": "O1-C2-C3-C4 -2°; O1-C2-C13-N14 150°", "relative_energy_kj_per_mol": 13.52}
{"conformer": "5", "shape": "O1-C2-C3-C4 -37°; O1-C2-C13-N14 -157°", "relative_energy_kj_per_mol": 14.12}

O=C([C@H]1CCc2snnc2OC1)[C@@]12NCCCC[C@H]1CCS2:

{"conformer": "1", "shape": "O1-C2-C3-C4 -51°; O1-C2-C13-N14 -134°", "relative_energy_kj_per_mol": 0.00}
{"conformer": "2", "shape": "O1-C2-C3-C4 -61°; O1-C2-C13-N14 -128°", "relative_energy_kj_per_mol": 1.93}
{"conformer": "3", "shape": "O1-C2-C3-C4 -32°; O1-C2-C13-N14 -144°", "relative_energy_kj_per_mol": 2.29}
{"conformer": "4", "shape": "O1-C2-C3-C4 -60°; O1-C2-C13-N14 17°", "relative_energy_kj_per_mol": 3.71}
{"conformer": "5", "shape": "O1-C2-C3-C4 -124°; O1-C2-C13-N14 -151°", "relative_energy_kj_per_mol": 5.07}